Reaction enthalpies from bond strengths, calculated (isolated molecules, 298.15 K, bond dissociation enthalpies in kcal/mol, ±0.5 kcal/mol):

CC(=O)c1ncc(C(N)=O)cn1 + [H][H] → CC(=O)c1ncc(C=O)cn1 + N; broken C-N in CC(=O)c1ncc(C(N)=O)cn1 99.7, H-H in [H][H] 104.1; formed C-H in CC(=O)c1ncc(C=O)cn1 91.3, N-H in N 107.2; ΔH 203.8 - 198.5 = 5.3 kcal/mol

CC(=O)N(C)CP(C)C + CCl → CCC(=O)N(C)CP(C)C + Cl; broken C-H in CC(=O)N(C)CP(C)C 98.9, C-Cl in CCl 83.6; formed C-C in CCC(=O)N(C)CP(C)C 86.8, H-Cl in Cl 103.0; ΔH 182.5 - 189.8 = -7.3 kcal/mol

C=CCCN=O + CCl → C=CC + O=NCCCl; broken C-C in C=CCCN=O 99.1, C-Cl in CCl 83.6; formed C-C in C=CC 101.1, C-Cl in O=NCCCl 81.9; ΔH 182.7 - 183.0 = -0.3 kcal/mol

C1COCOC1 + Cl → ClC1COCOC1 + [H][H]; broken C-H in C1COCOC1 101.7, Cl-H in Cl 103.0; formed C-Cl in ClC1COCOC1 84.8, H-H in [H][H] 104.1; ΔH 204.7 - 188.9 = 15.8 kcal/mol